Calculated positions (Å), a relaxed molecule. Atoms in the order of the SMILES, hydrogens last

C=C(C)CC=C=CBr

atom x y z
C1 -1.040 1.823 -0.312
C2 -0.898 0.598 0.196
C3 -0.484 0.360 1.618
C4 -1.152 -0.624 -0.641
C5 0.095 -1.396 -1.003
C6 1.314 -0.964 -0.812
C7 2.516 -0.521 -0.587
Br8 3.419 -0.887 1.044
H9 -1.344 1.972 -1.340
H10 -0.853 2.703 0.287
H11 -0.317 1.300 2.140
H12 0.432 -0.230 1.669
H13 -1.256 -0.197 2.151
H14 -1.664 -0.346 -1.564
H15 -1.822 -1.305 -0.107
H16 -0.042 -2.366 -1.468
H17 3.093 0.077 -1.273